Geometry, computed (isolated molecules, Å, at the energy minimum)

**CCCC(=O)N(C)CCC(C)=O, C9H17NO2**

29
CCCC(=O)N(C)CCC(C)=O C9H17NO2
H 0.37 -3.60 2.12
H 0.28 -0.40 -3.19
O 2.06 1.05 0.18
O -1.27 0.61 0.73
H 1.27 3.98 0.75
C 1.35 2.01 -0.06
C -0.68 -3.34 2.23
C 0.85 2.23 -1.47
C -0.53 -1.64 0.39
H -0.17 3.00 1.05
C -0.50 1.52 -1.68
C 0.92 2.98 1.00
H 0.54 -1.85 0.26
C 0.36 -0.74 -2.16
H 0.71 3.30 -1.67
H -1.27 1.99 -1.08
C -0.94 -1.90 1.83
H 1.32 2.68 1.97
H -0.38 -1.22 2.48
C -0.79 -0.21 -0.04
H -1.99 -1.65 1.95
H -1.26 -4.03 1.60
H 0.01 -1.77 -2.12
H -1.06 -2.32 -0.28
H -0.97 -3.52 3.26
H 1.59 1.84 -2.15
H -0.78 1.60 -2.73
N -0.46 0.12 -1.32
H 1.42 -0.71 -1.86

Rotational constants (GHz): 1.377, 0.589, 0.512

**CCC[C@@H](O)[C@@H](O)[N+](=O)[O-], C5H11NO4**

21
CCC[C@@H](O)[C@@H](O)[N+](=O)[O-] C5H11NO4
H 0.90 1.97 2.38
H -0.86 1.07 -1.61
H -1.34 -1.28 -0.17
N 1.32 -0.41 -2.07
C -0.61 0.60 1.67
H -1.28 1.36 1.27
C 0.16 -1.32 -1.65
H -1.25 -0.19 2.08
C 0.22 0.02 0.53
H 0.87 0.79 0.12
H 0.64 -2.21 -1.26
O 2.44 -0.72 -1.70
C 0.26 1.18 2.77
H 0.87 -0.77 0.91
H 0.91 0.41 3.20
O 1.03 0.60 -2.70
O -0.60 -1.63 -2.74
C -0.64 -0.56 -0.58
O -1.45 0.42 -1.22
H -0.34 1.60 3.57
H -1.26 -0.92 -2.83

Rotational constants (GHz): 2.030, 0.827, 0.699

**NC[C@@H]1C[C@H](C=O)C(=O)O1, C6H9NO3**

19
NC[C@@H]1C[C@H](C=O)C(=O)O1 C6H9NO3
H -0.25 0.24 2.55
H -0.10 -1.63 0.69
C -0.79 -1.09 0.04
C -0.14 -0.72 -1.28
O -0.30 1.39 -2.49
O -1.27 1.18 -0.48
H 1.84 -0.29 -2.15
C -1.19 0.27 0.64
H 1.69 1.62 1.39
C 1.36 -0.88 -1.35
C -0.54 0.73 -1.52
H -1.67 -1.71 -0.11
H -0.49 1.85 1.87
O 1.99 -1.61 -0.63
C -0.19 0.83 1.63
N 1.14 0.85 1.03
H -2.19 0.25 1.08
H -0.54 -1.29 -2.13
H 1.65 0.00 1.22

Rotational constants (GHz): 1.604, 1.473, 1.062

**Nc1ccc(C/C(O)=C\c2ccncc2)cc1, C14H14N2O**

31
Nc1ccc(C/C(O)=C\c2ccncc2)cc1 C14H14N2O
H -1.75 0.29 -2.82
C 0.10 0.37 -3.88
C -0.68 -1.52 1.73
H 3.17 0.30 -2.45
C 2.09 0.30 -2.53
C 1.31 0.22 -1.39
H -0.51 -2.56 2.00
C -0.93 0.11 -0.21
C -1.56 0.56 2.87
H -1.97 0.29 -0.47
N -0.73 1.23 5.03
H -2.16 2.28 3.99
C -0.67 0.29 -2.73
C 1.49 0.38 -3.79
C -0.09 0.22 -1.46
H 3.21 0.76 -4.81
H 0.67 -0.01 5.88
C -1.52 1.41 3.96
H -2.25 0.76 2.07
N 2.28 0.39 -4.94
H -0.63 0.87 0.51
H 1.78 0.16 -0.42
H -0.37 0.42 -4.85
C -0.81 -1.25 0.42
H 1.84 0.80 -5.75
C -0.72 -0.56 2.83
H 0.73 -1.62 4.01
C 0.04 0.14 5.01
O -0.82 -2.30 -0.44
H -0.62 -1.97 -1.33
C 0.08 -0.77 3.96

Rotational constants (GHz): 1.207, 0.191, 0.186